Computed electron affinities of radicals (isolated molecules, 298.15 K, ±0.5 kcal/mol)

radical,anion,electron affinity (kcal/mol)
N#C[C]1CCCC(NCC2CCCO2)O1,N#C[C-]1CCCC(NCC2CCCO2)O1,30.3
N#C[C]1CCCC(Cl)S1,N#C[C-]1CCCC(Cl)S1,47.4